Conformers (computed, gas phase, atoms numbered as in the SMILES, hydrogens last, from a machine-learned potential, ±0.1 kcal/mol):

C=Cc1cccc(CCC(N)=O)c1:

conformer  shape                                                                                            ΔE (kcal/mol)
1          C1-C2-C3-C4 171°; C6-C7-C8-C9 -90°; C7-C8-C9-C10 -66°; C8-C9-C10-N11 131°; C9-C10-N11-H24 -14°   0.00
2          C1-C2-C3-C4 0°; C6-C7-C8-C9 -90°; C7-C8-C9-C10 -66°; C8-C9-C10-N11 129°; C9-C10-N11-H24 -174°    0.25
3          C1-C2-C3-C4 -179°; C6-C7-C8-C9 91°; C7-C8-C9-C10 -66°; C8-C9-C10-N11 128°; C9-C10-N11-H24 -174°  0.35

CC(C)OC(=O)CN(C)C:

conformer  shape                                                                   ΔE (kcal/mol)
1          C1-C2-O4-C5 157°; C2-O4-C5-O6 -1°; O4-C5-C7-N8 -180°; C5-C7-N8-C9 -66°  0.00
2          C1-C2-O4-C5 82°; C2-O4-C5-O6 2°; O4-C5-C7-N8 -175°; C5-C7-N8-C9 69°     0.62
3          C1-C2-O4-C5 81°; C2-O4-C5-O6 1°; O4-C5-C7-N8 100°; C5-C7-N8-C9 65°      0.78
4          C1-C2-O4-C5 155°; C2-O4-C5-O6 0°; O4-C5-C7-N8 98°; C5-C7-N8-C9 -62°     0.88
5          C1-C2-O4-C5 -80°; C2-O4-C5-O6 -3°; O4-C5-C7-N8 -76°; C5-C7-N8-C9 -67°   1.31